**Deprotonation enthalpy by substituent, calculated (isolated molecules, 298.15 K, from a machine-learned potential, ±2 kJ/mol)**

substituent	molecule	product	deprotonation enthalpy (kJ/mol)
nitro	CC(=O)c1cc([N+](=O)[O-])n[nH]1	CC(=O)c1cc([N+](=O)[O-])n[n-]1	1351.7
carboxy	CC(=O)c1cc(C(=O)O)n[nH]1	CC(=O)c1cc(C(=O)O)n[n-]1	1357.7
cyano	CC(=O)c1cc(C#N)n[nH]1	CC(=O)c1cc(C#N)n[n-]1	1359.1
methylsulfonyl	CC(=O)c1cc(S(C)(=O)=O)n[nH]1	CC(=O)c1cc(S(C)(=O)=O)n[n-]1	1360.1
trifluoromethyl	CC(=O)c1cc(C(F)(F)F)n[nH]1	CC(=O)c1cc(C(F)(F)F)n[n-]1	1378.2
formyl	CC(=O)c1cc(C=O)n[nH]1	CC(=O)c1cc(C=O)n[n-]1	1380.7
carbamoyl	CC(=O)c1cc(C(N)=O)n[nH]1	CC(=O)c1cc(C(N)=O)n[n-]1	1389.4
bromo	CC(=O)c1cc(Br)n[nH]1	CC(=O)c1cc(Br)n[n-]1	1392.0
methoxycarbonyl	COC(=O)c1cc(C(C)=O)[nH]n1	COC(=O)c1cc(C(C)=O)[n-]n1	1394.4
chloro	CC(=O)c1cc(Cl)n[nH]1	CC(=O)c1cc(Cl)n[n-]1	1395.5
acetoxy	CC(=O)Oc1cc(C(C)=O)[nH]n1	CC(=O)Oc1cc(C(C)=O)[n-]n1	1396.5
ethynyl	C#Cc1cc(C(C)=O)[nH]n1	C#Cc1cc(C(C)=O)[n-]n1	1400.2
hydroxymethyl	CC(=O)c1cc(CO)n[nH]1	CC(=O)c1cc(CO)n[n-]1	1405.0
mercapto	CC(=O)c1cc(S)n[nH]1	CC(=O)c1cc(S)n[n-]1	1406.3
phenyl	CC(=O)c1cc(-c2ccccc2)n[nH]1	CC(=O)c1cc(-c2ccccc2)n[n-]1	1407.7
methylthio	CSc1cc(C(C)=O)[nH]n1	CSc1cc(C(C)=O)[n-]n1	1411.6
vinyl	C=Cc1cc(C(C)=O)[nH]n1	C=Cc1cc(C(C)=O)[n-]n1	1417.1
aminomethyl	CC(=O)c1cc(CN)n[nH]1	CC(=O)c1cc(CN)n[n-]1	1420.3
benzyl	CC(=O)c1cc(Cc2ccccc2)n[nH]1	CC(=O)c1cc(Cc2ccccc2)n[n-]1	1420.9
dimethylamino	CC(=O)c1cc(N(C)C)n[nH]1	CC(=O)c1cc(N(C)C)n[n-]1	1433.1